## Vibrations of C=C[C@@H](O/C=C/C(=C)C)C(=O)O, C9H12O3, computed (gas phase, harmonic)

Vibrational wavenumbers, cm⁻¹: 46, 52, 60, 87, 114, 174, 193, 215, 226, 243, 269, 334, 406, 447, 485, 518, 559, 579, 592, 663, 681, 715, 757, 848, 880, 897, 909, 957, 962, 987, 1007, 1010, 1022, 1052, 1068, 1148, 1197, 1225, 1305, 1318, 1323, 1352, 1366, 1372, 1402, 1417, 1447, 1451, 1492, 1508, 1658, 1693, 1702, 1811, 3033, 3040, 3095, 3133, 3147, 3165, 3178, 3184, 3222, 3238, 3262, 3770
Zero-point energy: 122.5 kcal/mol
Entropy at 298.15 K (vibrations below 60 cm^-1 counted as 60): 474.2 J/(mol K)
Rotational constants (GHz): 1.574, 0.522, 0.444